Vibrations, computed (gas phase, harmonic):

**C[Si](C)(C)/C=C\C=C/Cl, C7H13ClSi**

Frequencies (harmonic, cm-1): 34, 59, 84, 139, 148, 149, 159, 170, 173, 210, 225, 242, 323, 460, 468, 600, 668, 677, 688, 695, 702, 708, 772, 777, 786, 796, 865, 865, 880, 943, 1023, 1060, 1202, 1263, 1290, 1290, 1298, 1350, 1414, 1457, 1460, 1460, 1469, 1470, 1477, 1585, 1661, 3027, 3028, 3028, 3109, 3110, 3110, 3111, 3113, 3115, 3116, 3161, 3176, 3230
Zero-point energy: 467.3 kJ/mol
Entropy at 298.15 K (vibrations below 60 cm^-1 counted as 60): 473.5 J/(mol K)
Rotational constants (GHz): 2.634, 0.435, 0.423

**CC(=O)OCC(=O)SCCC(=O)O, C7H10O5S**

Frequencies (harmonic, cm-1): 23, 34, 50, 53, 62, 76, 93, 107, 165, 213, 304, 310, 331, 373, 475, 496, 503, 520, 556, 601, 616, 621, 659, 684, 708, 800, 848, 931, 969, 1000, 1029, 1066, 1072, 1093, 1148, 1158, 1203, 1250, 1259, 1297, 1319, 1332, 1377, 1411, 1430, 1446, 1460, 1467, 1480, 1487, 1738, 1817, 1818, 3052, 3066, 3090, 3091, 3120, 3142, 3154, 3155, 3185, 3772
Zero-point energy: 455.5 kJ/mol
Entropy at 298.15 K (vibrations below 60 cm^-1 counted as 60): 516.9 J/(mol K)
Rotational constants (GHz): 1.383, 0.343, 0.312